Reaction energies, calculated (isolated molecules, 298.15 K, ±2 kJ/mol):

| reaction | type | reaction enthalpy (kJ/mol) | ΔG (kJ/mol) |
| --- | --- | --- | --- |
| CC(=O)CC(C)CCl + methane, C -> acetaldehyde, CC=O + CCC(C)CCl | exchange of groups with methane | 45 | 37 |